Electron affinities of radicals, calculated (gas phase, 298.15 K, from a machine-learned potential, ±2 kJ/mol):

radical	anion	electron affinity (kJ/mol)
CS(=O)(=O)c1cnnnc1C(=O)Oc1ccccc1[NH]	CS(=O)(=O)c1cnnnc1C(=O)Oc1ccccc1[NH-]	229
[CH2]S(=O)(=O)c1cnsc1	[CH2-]S(=O)(=O)c1cnsc1	255
[CH2]S(=O)(=O)c1cnoc1	[CH2-]S(=O)(=O)c1cnoc1	260
[CH2]S(=O)(=O)c1cnsn1	[CH2-]S(=O)(=O)c1cnsn1	270
[CH2]S(=O)(=O)c1cnns1	[CH2-]S(=O)(=O)c1cnns1	294
[CH2]S(=O)(=O)c1cnnnc1F	[CH2-]S(=O)(=O)c1cnnnc1F	322
[CH2]S(=O)(=O)c1cnnnc1C(=O)Oc1ccccc1N	[CH2-]S(=O)(=O)c1cnnnc1C(=O)Oc1ccccc1N	337